Reaction energies (calculated, isolated molecules, 298.15 K, ±2 kJ/mol)

reaction	heat of reaction (kJ/mol)
NC(=O)C=CC1CC1 + methane, C = CC=CC1CC1 + formamide, NC=O	41
NC(=O)C=CC1CC1 + hydrogen bromide, Br = NC(=O)C(Br)CC1CC1	-61
NC(=O)C=CC1CC1 + methane, C = C=CC(N)=O + methylcyclopropane, CC1CC1	26
NC(=O)C=CC1CC1 + bromine, BrBr = NC(=O)C(Br)C(Br)C1CC1	-110
NC(=O)C=CCC(=O)O + water, O = ammonia, N + O=C(O)C=CCC(=O)O	11
NC(=O)C=CCC(=O)O + methane, C = acetic acid, CC(=O)O + CC=CC(N)=O	9
NC(=O)C=CCC(=O)O = CC=CC(N)=O + carbon dioxide, O=C=O	-29
NC(=O)C=CCC(=O)O + chlorine, ClCl = NC(=O)C=CC(Cl)C(=O)O + hydrogen chloride, Cl	-105
NC(=O)C=CCCl + hydrogen, [H][H] = NC(=O)CCCCl	-126
NC(=O)C=CCCl + methane, C = CC=CC(N)=O + chloromethane, CCl	11
NC(=O)C=CCCl + hydrogen chloride, Cl = NC(=O)CC(Cl)CCl	-62
NC(=O)C=CCCl + hydrogen bromide, Br = NC(=O)C(Br)CCCl	-65
NC(=O)C=CCF + water, O = NC(=O)C(O)CCF	-52
NC(=O)C=CCF + methane, C = CC=CC(N)=O + fluoromethane, CF	18
NC(=O)C=CCF + hydrogen chloride, Cl = NC(=O)CC(Cl)CF	-60
NC(=O)C=CCF + 1,3-butadiene, C=CC=C = NC(=O)C1CC=CCC1CF	-169
NC(=O)C=C[N+](=O)[O-] + water, O = ammonia, N + O=C(O)C=C[N+](=O)[O-]	10
NC(=O)C=C[N+](=O)[O-] + 3 hydrogen, [H][H] = NC=CC(N)=O + 2 water, O	-503
NC(=O)C=C[N+](=O)[O-] + methane, C = CC=C[N+](=O)[O-] + formamide, NC=O	20
NC(=O)C=C[N+](=O)[O-] + bromine, BrBr = NC(=O)C(Br)C(Br)[N+](=O)[O-]	-88
NC=CC(=O)O + hydrogen chloride, Cl = NC(Cl)CC(=O)O	-25
NC=CC(=O)O + hydrogen, [H][H] = NCCC(=O)O	-66
NC=CC(=O)O + methanol, CO = COC(=O)C=CN + water, O	-18
NC=CC(=O)O + methane, C = C=CN + acetic acid, CC(=O)O	54
NC=CC(F)(F)F + hydrogen bromide, Br = NC(Br)CC(F)(F)F	-64
NC=CC(F)(F)F + water, O = NCC(O)C(F)(F)F	-25
NC=CC(F)(F)F + water, O = NC(O)CC(F)(F)F	-47
NC=CC(F)(F)F + hydrogen chloride, Cl = NCC(Cl)C(F)(F)F	-26
NC=CC(F)F + chlorine, ClCl = NC=CC(F)(F)Cl + hydrogen chloride, Cl	-124
NC=CC(F)F + 1,3-butadiene, C=CC=C = NC1CC=CCC1C(F)F	-153
NC=CC(F)F + bromine, BrBr = NC(Br)C(Br)C(F)F	-105